# Electron affinities of radicals (computed, gas phase, 298.15 K, from a machine-learned potential, ±0.5 kcal/mol)

radical: anion; electron affinity (kcal/mol)
- CC(C[NH])c1ccc(Cl)cc1: CC(C[NH-])c1ccc(Cl)cc1; 26.8
- COC(=O)c1cccc2cc([NH])[nH]c12: COC(=O)c1cccc2cc([NH-])[nH]c12; 43.1
- CC(=O)CCN(C)C(=O)[CH]CF: CC(=O)CCN(C)C(=O)[CH-]CF; 48.9
- [CH2]C(=O)CCN(C)C(=O)CCF: [CH2-]C(=O)CCN(C)C(=O)CCF; 52.3
- CC(=O)[CH]CN(C)C(=O)CCF: CC(=O)[CH-]CN(C)C(=O)CCF; 54.2
- COC(=O)c1cccc2c1[N]C(N)=C2: COC(=O)c1cccc2cc(N)[n-]c12; 56.4
- [CH2]C(=O)c1cc(C(F)(F)F)nc([N+](=O)[O-])n1: [CH2-]C(=O)c1cc(C(F)(F)F)nc([N+](=O)[O-])n1; 71.8